## Conformers, computed (isolated molecules, atoms numbered as in the SMILES, hydrogens last, machine-learned potential, ±0.1 kcal/mol)

### CNC(=O)CC1CC1

conformer: shape | relative energy (kcal/mol)
1: C1-N2-C3-O4 -1°; N2-C3-C5-C6 21°; C3-C5-C6-C7 -155° | 0.00
2: C1-N2-C3-O4 0°; N2-C3-C5-C6 -126°; C3-C5-C6-C7 87° | 0.85
3: C1-N2-C3-O4 -1°; N2-C3-C5-C6 121°; C3-C5-C6-C7 -156° | 0.86
4: C1-N2-C3-O4 -2°; N2-C3-C5-C6 -130°; C3-C5-C6-C7 158° | 0.89
5: C1-N2-C3-O4 -1°; N2-C3-C5-C6 94°; C3-C5-C6-C7 147° | 1.29

### CNC(=O)CC1CCC1

1: C1-N2-C3-O4 2°; N2-C3-C5-C6 130°; C3-C5-C6-C7 -71° | 0.00
2: C1-N2-C3-O4 4°; N2-C3-C5-C6 106°; C3-C5-C6-C7 57° | 0.46
3: C1-N2-C3-O4 -2°; N2-C3-C5-C6 -109°; C3-C5-C6-C7 -68° | 0.49
4: C1-N2-C3-O4 1°; N2-C3-C5-C6 135°; C3-C5-C6-C7 -171° | 0.77
5: C1-N2-C3-O4 0°; N2-C3-C5-C6 -14°; C3-C5-C6-C7 -168° | 1.45

### CNC(=O)CCN

1: C1-N2-C3-O4 -2°; N2-C3-C5-C6 30°; C3-C5-C6-N7 -69°; C5-C6-N7-H16 -66°; hydrogen bond N2-H···N7 2.05 Å | 0.00
2: C1-N2-C3-O4 -2°; N2-C3-C5-C6 -162°; C3-C5-C6-N7 62°; C5-C6-N7-H16 -74° | 0.89
3: C1-N2-C3-O4 -2°; N2-C3-C5-C6 163°; C3-C5-C6-N7 -63°; C5-C6-N7-H16 74° | 0.94
4: C1-N2-C3-O4 -2°; N2-C3-C5-C6 163°; C3-C5-C6-N7 -61°; C5-C6-N7-H16 62° | 1.71
5: C1-N2-C3-O4 0°; N2-C3-C5-C6 -120°; C3-C5-C6-N7 -68°; C5-C6-N7-H16 49°; hydrogen bond N7-H···O4 2.25 Å | 2.12